Reaction thermochemistry, computed (gas phase, 298.15 K, from a machine-learned potential, ±0.7 kcal/mol)

reaction	ΔH (kcal/mol)
CCCOC(=O)C(O)C(F)(F)F + chlorine (ClCl) -> O=C(OCCCCl)C(O)C(F)(F)F + hydrogen chloride (Cl)	-28.7
CCCOC(=O)C(O)C(F)(F)F + chlorine (ClCl) -> CC(Cl)COC(=O)C(O)C(F)(F)F + hydrogen chloride (Cl)	-29.6
CCCOC(=O)C(O)C(F)(F)F + water (O) -> 1-propanol (CCCO) + O=C(O)C(O)C(F)(F)F	6.6
CCCOC(=O)C(O)C(F)(F)F + methane (C) -> CC(F)(F)F + CCCOC(=O)CO	-1.8